# Reaction enthalpies from bond strengths, computed (isolated molecules, 298.15 K, bond dissociation enthalpies in kJ/mol, machine-learned potential, ±1.9 kJ/mol)

OCc1ncco1 + O -> OC(O)c1ncco1 + [H][H]
Broken: C-H in OCc1ncco1 342, O-H in O 496
Formed: C-O in OC(O)c1ncco1 348, H-H in [H][H] 435
ΔH = 838 - 783 = 55 kJ/mol